## Conformers, calculated (isolated molecules, atoms numbered as in the SMILES, hydrogens last, from a machine-learned potential, ±0.1 kcal/mol)

### Cc1ncc(C(N)=O)c(C(F)(F)F)n1

conformer: shape | ΔE (kcal/mol)
1: C4-C5-C6-N7 135°; C5-C6-N7-H19 176°; C5-C9-C10-F11 76° | 0.00
2: C4-C5-C6-N7 57°; C5-C6-N7-H19 175°; C5-C9-C10-F11 34° | 1.46

### Cc1ncc(C(N)=O)cc1/N=C/[C@H]1C[C@@H](O)C1

1: C4-C5-C6-N7 15°; C5-C6-N7-H22 18°; C9-C10-N11-C12 46°; N11-C12-C13-C14 -45°; C14-C15-O16-H30 48°; hydrogen bond O16-H···N11 2.01 Å | 0.00
2: C4-C5-C6-N7 -16°; C5-C6-N7-H22 -173°; C9-C10-N11-C12 48°; N11-C12-C13-C14 -6°; C14-C15-O16-H30 49° | 0.14
3: C4-C5-C6-N7 15°; C5-C6-N7-H22 19°; C9-C10-N11-C12 -49°; N11-C12-C13-C14 130°; C14-C15-O16-H30 -174° | 0.29
4: C4-C5-C6-N7 16°; C5-C6-N7-H22 20°; C9-C10-N11-C12 -49°; N11-C12-C13-C14 128°; C14-C15-O16-H30 -84° | 0.34
5: C4-C5-C6-N7 15°; C5-C6-N7-H22 173°; C9-C10-N11-C12 50°; N11-C12-C13-C14 133°; C14-C15-O16-H30 -170° | 0.43

### Cc1ncc(C(N)=O)cc1/N=C\[C@H]1C[C@@H](O)C1

1: C4-C5-C6-N7 20°; C5-C6-N7-H22 18°; C9-C10-N11-C12 -61°; N11-C12-C13-C14 107°; C14-C15-O16-H30 -84° | 0.00
2: C4-C5-C6-N7 13°; C5-C6-N7-H22 18°; C9-C10-N11-C12 86°; N11-C12-C13-C14 130°; C14-C15-O16-H30 55° | 1.04
3: C4-C5-C6-N7 -19°; C5-C6-N7-H22 -173°; C9-C10-N11-C12 63°; N11-C12-C13-C14 40°; C14-C15-O16-H30 51° | 1.12
4: C4-C5-C6-N7 11°; C5-C6-N7-H22 17°; C9-C10-N11-C12 66°; N11-C12-C13-C14 43°; C14-C15-O16-H30 54° | 1.47
5: C4-C5-C6-N7 19°; C5-C6-N7-H22 20°; C9-C10-N11-C12 -78°; N11-C12-C13-C14 180°; C14-C15-O16-H30 -85° | 1.48

### Cc1ncc(C(N)=O)s1

1: C4-C5-C6-N7 6°; C5-C6-N7-H14 17° | 0.00
2: C4-C5-C6-N7 -180°; C5-C6-N7-H14 -5° | 0.45

### Cc1ncc(/C=C/c2ccns2)nc1/C=N\c1nccnc1C

1: C4-C5-C6-C7 176°; C6-C7-C8-C9 176°; N13-C14-C15-N16 28°; C15-N16-C17-N18 72° | 0.00
2: C4-C5-C6-C7 174°; C6-C7-C8-C9 -5°; N13-C14-C15-N16 29°; C15-N16-C17-N18 71° | 1.11
3: C4-C5-C6-C7 -7°; C6-C7-C8-C9 178°; N13-C14-C15-N16 33°; C15-N16-C17-N18 69° | 3.63

### Cc1ncc(/C=C\c2ccns2)nc1/C=N/c1nccnc1C

1: C4-C5-C6-C7 -173°; C6-C7-C8-C9 3°; N13-C14-C15-N16 180°; C15-N16-C17-N18 -29° | 0.00
2: C4-C5-C6-C7 39°; C6-C7-C8-C9 41°; N13-C14-C15-N16 180°; C15-N16-C17-N18 29° | 0.06
3: C4-C5-C6-C7 42°; C6-C7-C8-C9 38°; N13-C14-C15-N16 178°; C15-N16-C17-N18 -27° | 0.10
4: C4-C5-C6-C7 -37°; C6-C7-C8-C9 137°; N13-C14-C15-N16 -177°; C15-N16-C17-N18 32° | 0.25
5: C4-C5-C6-C7 157°; C6-C7-C8-C9 134°; N13-C14-C15-N16 179°; C15-N16-C17-N18 -29° | 0.71